Distorted molecules: computed positions (Å) and forces (kcal/mol/Å, ±0.2); atoms in the order of the SMILES, hydrogens last

O=C([SiH3])/C=C/[C@@H](O)OC(F)(F)F

Energy above the relaxed shape: 95.2 kcal/mol

19
positions, forces
O -0.386 -2.804 2.614 55.9 66.0 -29.3
C 0.220 -1.849 1.979 -144.8 -81.3 -17.4
Si 1.973 -1.467 2.313 49.7 -32.8 53.4
C -0.681 -1.303 0.785 297.0 138.7 29.8
C 0.043 -0.156 0.090 -200.2 -198.5 39.2
C -0.678 0.234 -1.078 -51.4 82.7 -106.2
O -2.114 0.123 -1.122 59.6 -55.5 107.6
O -0.489 1.686 -0.899 2.0 14.2 -24.3
C -0.542 2.391 -2.016 140.6 101.0 60.7
F -1.570 2.281 -2.726 -33.3 -7.2 -42.8
F -0.345 3.776 -1.615 -32.1 -61.6 -17.8
F 0.699 2.252 -2.737 -63.6 -16.8 4.9
H 2.456 -2.499 3.486 -16.8 32.4 -34.7
H 2.804 -1.798 1.139 -2.5 7.3 -2.6
H 2.106 -0.090 2.817 1.8 1.9 -5.6
H -1.610 -1.479 0.720 -154.0 -36.3 -17.4
H 0.987 0.058 0.211 108.9 28.0 14.6
H -0.345 0.012 -2.210 2.9 -2.4 64.1
H -2.447 0.366 -1.924 -19.8 20.3 -76.3

CC(C)/C=N\CCCl

Energy above the relaxed shape: 88.7 kcal/mol

20
positions, forces
C 1.863 1.293 0.232 -66.3 13.7 27.0
C 0.811 0.442 -0.518 107.7 -14.1 12.0
C 1.085 0.262 -1.963 105.5 136.7 -14.5
C -0.435 0.914 -0.348 -224.2 34.6 42.5
N -1.605 0.296 -0.044 58.2 95.0 -25.3
C -1.757 -1.014 0.363 62.7 -70.0 -80.7
C -1.897 -1.147 1.812 122.9 -223.5 -79.8
Cl -0.468 -1.132 2.790 29.9 18.8 11.5
H 1.581 1.387 1.447 27.8 -1.3 -83.6
H 2.743 0.851 -0.084 52.7 -25.2 15.7
H 1.874 2.179 -0.397 -3.0 25.1 22.1
H 0.840 -0.470 -0.054 5.8 -64.5 22.0
H 2.124 -0.020 -2.188 -7.1 -10.9 8.3
H 1.094 1.351 -2.533 -14.8 -58.3 29.6
H 0.437 -0.359 -2.353 -73.1 -68.0 -54.6
H -0.640 2.004 -0.441 9.4 -14.5 -6.9
H -0.911 -1.729 -0.152 -23.5 28.2 43.4
H -2.569 -1.576 -0.146 -9.9 26.6 11.2
H -2.571 -0.670 2.216 -154.7 115.6 89.3
H -2.123 -2.321 1.839 -5.9 56.4 10.8

FC(F)(F)Oc1ncccn1

Energy above the relaxed shape: 35.1 kcal/mol

14
positions, forces
F 0.973 0.385 -2.733 0.1 -0.5 0.8
C 0.417 1.423 -2.128 -0.2 1.5 -1.8
F -0.097 2.216 -3.052 0.1 -0.4 0.3
F 1.359 2.094 -1.483 -0.3 -0.6 0.6
O -0.620 1.065 -1.320 -2.4 0.0 1.2
C -0.403 0.253 -0.242 -18.7 24.3 -28.7
N 0.818 -0.186 -0.006 -43.7 58.0 -68.7
C 0.739 -0.897 1.027 276.1 -95.6 49.3
C -0.139 -1.298 1.871 -120.5 -9.8 51.8
C -1.368 -0.765 1.501 -24.2 -2.7 11.2
N -1.517 0.020 0.436 2.8 -0.4 -0.1
H 1.935 -1.337 1.279 -74.6 23.4 -10.2
H -0.033 -1.931 2.738 8.6 1.4 -4.7
H -2.265 -0.969 2.069 -3.1 1.4 -1.0

C=C(C)[C@@H](O)CC(=O)CS

Energy above the relaxed shape: 206.0 kcal/mol

22
positions, forces
C -2.047 -0.745 2.055 28.8 41.4 -77.7
C -1.766 -0.225 0.716 15.2 -139.7 174.8
C -2.794 0.580 0.127 82.5 52.5 -122.3
C -0.472 -0.972 0.070 -116.7 205.2 -43.4
O -1.100 -1.142 -1.181 102.7 -96.3 -75.6
C 0.349 0.385 -0.211 34.0 33.7 -0.2
C 1.601 0.008 -0.954 49.3 9.5 -56.9
O 1.870 -1.039 -1.609 -33.2 56.1 52.4
C 2.665 1.165 -0.968 267.3 -794.0 -33.5
S 3.842 0.648 0.620 -13.4 -36.5 -31.5
H -1.258 -1.495 2.426 -41.2 31.2 3.3
H -2.920 -0.239 2.592 34.2 -31.7 -6.7
H -3.620 0.781 0.660 -63.1 3.7 49.3
H -2.315 1.581 -0.107 -13.0 -10.9 8.0
H -3.021 0.291 -0.926 -4.9 -7.0 20.7
H 0.012 -1.736 0.574 15.5 -32.5 20.5
H -0.274 -1.578 -1.761 -75.0 37.1 37.1
H 0.739 1.074 0.667 -21.9 -42.2 -25.9
H -0.177 1.303 -0.927 20.4 -72.0 41.3
H 2.489 1.909 -0.961 -163.3 687.4 14.8
H 3.639 0.779 -1.774 -81.9 39.3 42.6
H 4.215 -0.767 0.219 -22.2 65.7 8.9

CC(C)[C@@H]1CC[C@@H]1Cc1ccccc1

Energy above the relaxed shape: 36.1 kcal/mol

34
positions, forces
C -0.940 2.884 1.088 49.9 23.7 25.3
C -1.309 2.313 -0.208 -37.3 -96.8 -32.9
C -2.010 3.256 -1.165 -33.4 22.6 104.3
C -0.129 1.602 -0.949 -27.7 64.5 30.5
C -0.367 0.824 -2.184 3.1 4.8 -75.7
C 0.756 -0.121 -1.769 55.5 17.7 -33.6
C 0.574 0.412 -0.383 -0.8 -51.1 75.6
C -0.346 -0.625 0.457 16.4 31.2 -15.9
C 0.412 -1.878 0.876 -32.3 68.1 -52.0
C 1.397 -1.744 1.795 23.6 -24.7 74.2
C 2.053 -2.939 2.200 35.8 69.5 42.0
C 1.881 -4.086 1.528 28.3 -70.9 14.2
C 0.965 -4.137 0.531 -31.3 -2.6 -42.5
C 0.220 -3.027 0.156 32.1 -22.8 34.0
H -1.722 3.352 1.642 -21.8 1.1 5.9
H -0.403 2.199 1.773 -10.3 1.2 -11.0
H -0.224 3.705 0.931 1.1 -1.3 -1.1
H -2.098 1.452 0.015 32.3 33.0 -10.1
H -2.330 2.817 -2.038 -16.8 -22.7 -42.7
H -2.916 3.617 -0.502 32.4 -5.9 -41.5
H -1.365 4.074 -1.335 12.7 27.0 -11.1
H 0.556 2.434 -1.214 4.7 -11.7 7.4
H -1.278 0.291 -2.263 -28.2 -10.3 9.1
H -0.285 1.357 -3.175 3.4 -10.1 22.1
H 1.758 0.268 -2.146 -27.2 -14.9 2.8
H 0.680 -1.180 -1.986 -0.9 -3.1 3.3
H 1.431 0.581 0.275 5.2 1.3 -8.4
H -1.217 -0.780 -0.190 0.1 -11.8 10.0
H -0.650 -0.121 1.364 -8.9 5.4 4.0
H 1.525 -0.863 2.481 -4.6 -16.1 -28.3
H 2.771 -2.868 3.057 -16.2 -4.0 -21.7
H 2.446 -5.025 1.808 -16.8 29.8 -6.7
H 0.783 -5.029 -0.021 2.7 -16.6 -4.8
H -0.468 -3.056 -0.625 -24.8 -3.4 -24.6

O=[N+]([O-])[C@@H]1CC[C@@H](C(F)F)C1

Energy above the relaxed shape: 76.0 kcal/mol

20
positions, forces
O -1.203 -2.396 1.189 -22.2 -4.3 2.0
N -0.021 -2.216 1.098 62.0 -181.0 78.7
O 0.937 -3.167 1.492 -87.0 79.4 -32.6
C 0.461 -1.095 0.604 164.5 189.4 -61.7
C 0.058 0.297 1.364 8.5 -50.4 -45.9
C -1.008 0.881 0.414 -5.4 -62.0 71.5
C -0.477 0.640 -0.868 -49.7 -31.0 -149.9
C 0.522 1.607 -1.375 -64.9 82.4 -8.5
F 1.604 1.585 -0.630 44.1 -6.4 15.6
F 0.817 1.396 -2.654 17.7 -16.1 -22.4
C 0.125 -0.764 -0.909 -2.1 -65.3 12.2
H 1.663 -1.036 0.611 -64.7 -22.9 11.1
H 0.972 0.858 1.624 -15.1 -0.2 -16.0
H -0.370 -0.024 2.223 -30.7 -13.6 68.3
H -1.959 0.284 0.442 20.4 13.3 17.6
H -1.159 1.829 0.758 -19.5 66.8 2.5
H -1.469 0.585 -1.655 68.6 14.9 36.5
H 0.120 2.693 -1.362 10.8 -35.9 6.4
H 0.990 -1.003 -1.654 -34.7 20.0 35.1
H -0.619 -1.583 -1.043 -0.6 22.8 -20.2